Calculated positions (Å) and forces (kJ/mol/Å, ±0.9), distorted molecules. Atoms in the order of the SMILES, hydrogens last

NCC(=O)OCCc1ccccc1

Energy above the relaxed shape: 366.1 kJ/mol

atom x y z Fx Fy Fz
N1 2.658 3.595 -2.525 -0.2 -3.7 -2.1
C2 2.052 2.305 -2.767 0.7 1.9 -1.0
C3 1.111 1.819 -1.683 4.7 7.9 6.2
O4 0.863 2.418 -0.666 -2.2 -3.8 -3.9
O5 0.590 0.626 -2.006 -8.3 -9.7 -7.2
C6 -0.307 0.055 -1.038 21.5 33.8 -44.7
C7 0.458 -0.644 0.074 361.3 374.8 -318.0
C8 -0.375 -0.852 1.099 -347.5 -1336.0 -129.7
C9 -1.030 -0.474 2.093 -78.8 574.4 368.3
C10 -1.939 -1.018 2.992 -106.2 -191.3 47.9
C11 -2.331 -2.347 2.874 -11.3 166.4 88.3
C12 -1.809 -3.128 1.848 147.3 23.0 -172.8
C13 -0.898 -2.581 0.950 -8.7 228.8 96.8
H14 1.937 4.292 -2.405 -1.7 2.1 0.5
H15 3.163 3.575 -1.650 0.8 0.0 1.9
H16 1.496 2.325 -3.704 -0.2 -0.1 -0.5
H17 2.827 1.548 -2.894 0.1 -0.4 0.2
H18 -0.912 -0.653 -1.598 -1.8 -5.6 4.6
H19 -0.944 0.838 -0.631 3.2 -1.7 0.2
H20 1.098 0.086 0.569 101.0 65.6 -92.0
H21 1.095 -1.414 -0.363 -38.8 -32.4 56.8
H22 -0.721 0.559 2.190 -59.4 98.0 121.0
H23 -2.337 -0.406 3.790 9.2 2.2 -11.1
H24 -3.033 -2.772 3.576 -1.2 4.1 3.0
H25 -2.105 -4.163 1.751 0.7 -8.8 -2.5
H26 -0.489 -3.194 0.158 15.9 10.1 -10.2

N#CCC[C@H](Cl)C(F)(F)F

Energy above the relaxed shape: 428.4 kJ/mol

atom x y z Fx Fy Fz
N1 -2.671 0.432 -1.971 399.7 -188.3 1080.0
C2 -2.208 0.189 -0.698 -684.7 423.4 -1890.6
C3 -1.791 -0.201 0.445 721.3 -693.8 473.2
C4 -0.252 0.131 0.684 87.7 294.0 40.3
C5 0.710 -0.280 -0.390 -191.9 -381.7 300.7
Cl6 0.901 -2.097 -0.157 -25.3 36.7 -77.4
C7 2.028 0.240 -0.281 -174.6 286.4 466.2
F8 2.828 -0.230 -1.036 503.9 -311.7 -613.6
F9 1.981 1.545 -0.445 -27.9 219.2 -59.2
F10 2.528 0.061 0.909 63.5 -23.0 304.1
H11 -2.280 0.233 1.177 -246.7 154.6 383.9
H12 -1.756 -1.420 0.518 -69.1 260.3 -2.1
H13 0.216 -0.061 1.696 -113.5 -44.1 -102.7
H14 -0.103 1.243 0.590 -79.8 -50.6 36.1
H15 0.430 -0.004 -1.314 -162.8 18.9 -338.8

C=C/C=C(/C(=O)Cl)N(C)C

Energy above the relaxed shape: 177.9 kJ/mol

atom x y z Fx Fy Fz
C1 2.740 -1.676 -1.360 -476.4 94.1 418.5
C2 1.549 -1.226 -0.619 420.3 214.7 -686.4
C3 0.786 -0.045 -1.237 -123.0 -407.9 646.1
C4 -0.292 0.439 -0.542 268.4 -221.6 219.5
C5 -1.106 1.404 -1.075 -457.5 442.8 -82.1
O6 -2.039 2.035 -0.559 229.5 -175.2 -60.2
Cl7 -0.866 1.839 -2.833 27.2 -26.9 20.6
N8 -0.527 -0.014 0.863 108.8 175.7 -147.1
C9 -1.813 -0.579 0.990 -264.2 288.9 51.2
C10 -0.284 1.081 1.862 124.5 -70.5 -153.0
H11 2.912 -1.350 -2.322 47.8 56.7 -176.7
H12 3.354 -2.380 -0.855 52.1 -48.0 -5.9
H13 1.469 -1.496 0.342 -81.9 -87.0 308.3
H14 0.986 0.232 -2.154 102.9 135.4 -432.0
H15 -1.870 -1.001 1.940 -23.6 -90.9 154.7
H16 -2.002 -1.293 0.268 -20.2 -151.7 -144.1
H17 -2.721 0.197 0.937 173.5 -126.2 1.8
H18 -0.299 0.651 2.844 -36.0 -14.9 46.4
H19 0.745 1.410 1.684 -10.3 1.5 11.1
H20 -0.912 1.947 1.742 -61.9 11.4 9.4

CC(C)CC(=O)C(=O)CBr

Energy above the relaxed shape: 488.2 kJ/mol

atom x y z Fx Fy Fz
C1 0.650 0.262 1.986 -916.9 -385.6 -205.7
C2 0.487 -0.774 0.710 -361.4 -142.9 228.4
C3 0.988 -2.192 1.202 -130.1 -18.5 -318.4
C4 1.146 -0.199 -0.651 63.4 -1017.2 284.1
C5 0.368 0.716 -1.104 -435.1 1301.4 -40.2
O6 0.740 1.943 -0.881 -114.3 -250.7 -128.1
C7 -1.060 0.654 -1.662 85.8 -598.6 -412.0
O8 -1.266 -0.521 -2.275 -1.1 514.1 262.1
C9 -1.956 1.863 -1.836 126.7 62.1 -59.6
Br10 -2.446 2.000 0.096 -39.1 40.9 -73.8
H11 0.008 1.020 1.502 90.9 67.0 146.5
H12 0.069 -0.397 2.835 176.1 217.4 -172.7
H13 1.596 0.270 1.958 684.2 127.7 109.4
H14 -0.759 -0.936 0.650 315.5 63.9 -53.4
H15 0.851 -2.942 0.358 -22.3 71.4 87.0
H16 0.538 -2.635 2.092 -6.7 63.7 -3.4
H17 2.022 -2.158 1.248 211.7 8.7 75.8
H18 0.934 -1.040 -1.362 120.1 -10.9 54.0
H19 2.110 0.032 -0.372 201.1 66.5 -24.3
H20 -1.311 2.826 -2.175 -163.1 -223.8 103.0
H21 -2.822 1.616 -2.545 114.6 43.1 141.1

C#CCC1=CCC[C@H]1C1CCC1

Energy above the relaxed shape: 1118.0 kJ/mol

atom x y z Fx Fy Fz
C1 -2.664 -3.673 -0.804 620.5 567.1 -45.5
C2 -1.704 -2.782 -0.936 -550.7 -494.8 271.1
C3 -0.692 -1.896 -0.398 282.5 -102.1 -405.1
C4 -1.023 -0.501 -0.455 -725.9 392.1 45.8
C5 -2.577 -0.006 -0.433 875.9 144.3 3.5
C6 -2.649 1.586 -0.311 1225.4 -711.4 -1228.8
C7 -0.991 1.721 0.152 -277.7 682.5 145.0
C8 -0.034 0.692 -0.396 -611.3 -475.7 1048.4
C9 1.088 0.297 0.577 -63.9 243.8 51.5
C10 2.047 1.399 0.672 656.1 581.1 87.2
C11 3.361 0.409 0.561 -1009.8 -277.1 1175.4
C12 2.275 -0.486 0.161 16.4 -281.4 -579.5
H13 -3.450 -4.222 -1.135 -173.4 -144.3 -71.5
H14 -0.009 -2.228 0.436 -91.7 5.4 -91.6
H15 -0.093 -1.933 -1.474 22.7 -9.9 238.3
H16 -3.320 -0.687 -0.383 -228.3 -194.8 0.0
H17 -3.070 1.704 0.426 -835.7 369.3 1200.0
H18 -2.649 1.893 -1.343 -122.5 117.7 30.3
H19 -0.791 2.990 -0.095 15.7 -343.3 -0.2
H20 -1.155 1.995 1.312 105.5 -177.1 -205.0
H21 0.374 0.909 -1.173 427.5 253.7 -915.3
H22 0.807 0.200 1.625 -63.9 -105.5 -17.5
H23 2.301 2.320 1.569 -163.3 -260.4 -232.4
H24 2.337 1.909 -0.294 -148.0 4.6 64.0
H25 3.461 -0.101 1.726 110.3 204.8 -266.5
H26 4.095 0.628 0.076 806.3 216.8 -514.1
H27 2.239 -1.463 0.552 48.7 -147.2 -9.0
H28 2.473 -0.495 -1.043 -147.3 -58.1 222.0

CO/C(CC(C)=O)=N\CCN

Energy above the relaxed shape: 89.2 kJ/mol

atom x y z Fx Fy Fz
C1 -2.810 -0.984 0.181 78.1 93.6 113.9
O2 -1.773 0.085 0.054 -254.9 -147.3 4.5
C3 -0.573 -0.317 -0.265 371.3 -98.7 15.2
C4 -0.047 -1.826 -0.052 -493.6 182.8 9.7
C5 0.087 -2.085 1.412 206.9 -42.4 117.2
C6 1.434 -1.697 2.000 23.5 89.4 -163.7
O7 -0.689 -2.677 2.123 -99.5 5.7 -45.9
N8 0.334 0.533 -0.580 -72.6 -128.6 21.3
C9 -0.132 1.889 -0.623 286.0 80.6 33.1
C10 1.082 2.725 -0.983 170.2 64.8 -35.0
N11 1.631 2.281 -2.290 -136.5 152.5 60.1
H12 -2.519 -1.637 1.017 -13.1 3.2 -54.9
H13 -3.014 -1.518 -0.737 35.3 2.3 -25.2
H14 -3.686 -0.437 0.476 -32.8 19.0 0.5
H15 0.803 -1.925 -0.625 180.6 -18.6 -88.9
H16 -0.904 -2.409 -0.440 81.5 -33.7 11.8
H17 2.188 -2.394 1.619 -8.3 17.1 -3.4
H18 1.716 -0.676 1.705 1.6 -34.1 -33.6
H19 1.466 -1.692 3.044 -33.6 -40.8 153.0
H20 -0.854 2.024 -1.351 -166.6 30.3 -119.4
H21 -0.415 2.231 0.343 -85.7 12.3 84.2
H22 1.889 2.644 -0.178 -109.0 -4.8 -60.3
H23 0.875 3.809 -1.087 -25.8 -56.3 18.1
H24 2.404 2.868 -2.561 21.8 -47.7 0.3
H25 1.818 1.317 -2.215 75.2 -100.5 -12.6